Computed electron affinities of radicals (gas phase, 298.15 K, from a machine-learned potential, ±0.5 kcal/mol)

| radical | anion | electron affinity (kcal/mol) |
| --- | --- | --- |
| [NH]Nc1ncns1 | [NH-]Nc1ncns1 | 32.4 |
| [NH]Cc1cc(C(N)=O)no1 | [NH-]Cc1cc(C(N)=O)no1 | 33.0 |
| N[N]c1ncns1 | N[N-]c1ncns1 | 46.3 |
| [CH2]C(=O)OCC(S)Br | [CH2-]C(=O)OCC(S)Br | 50.4 |
| COC(=O)c1ccc([O])[nH]1 | COC(=O)c1ccc([O-])[nH]1 | 50.9 |
| CSCC([NH])(C#N)C(C)=O | CSCC([NH-])(C#N)C(C)=O | 51.4 |
| COc1ccc2c(F)ccc([S])c2c1OC | COc1ccc2c(F)ccc([S-])c2c1OC | 54.9 |
| COC(=O)C1=CC=C(O)[N]1 | COC(=O)c1ccc(O)[n-]1 | 57.3 |
| [CH2]C(=O)C(N)(C#N)CSC | [CH2-]C(=O)C(N)(C#N)CSC | 63.3 |
| [NH]C(=O)c1cc(CN)on1 | [NH-]C(=O)c1cc(CN)on1 | 76.1 |
| [C]#CC(Cc1ccco1)=NC | [C-]#CC(Cc1ccco1)=NC | 84.8 |
| CP([O])(=O)O | CP(=O)([O-])O | 94.8 |
| CC(C)c1cccnc1OP([O])(=O)O | CC(C)c1cccnc1OP(=O)([O-])O | 102.7 |